**Isomers of C6H11NO, computed (gas phase, 298.15 K, ±0.8 kJ/mol)**

| isomer | relative enthalpy (kJ/mol) |
| --- | --- |
| NCC/C=C\[C@H]1CO1 | 3 |
| NCC/C=C/[C@H]1CO1 | 0 |